## Proton affinities of Sc1ccc(Cl)cn1 (calculated, isolated molecules, 298.15 K, ±0.5 kcal/mol)

ion formed: atom; proton affinity (kcal/mol)
- Sc1ccc(Cl)c[nH+]1: N; 214.6
- [SH2+]c1ccc(Cl)cn1: S; 183.9